# Enthalpies of homolysis (calculated, gas phase, 298.15 K, machine-learned potential, ±1.9 kJ/mol)

## COCCCC(C)C

{"bond": "C-O", "radicals_formed": "[CH3] + CC(C)CCC[O]", "enthalpy_of_homolysis_kj_per_mol": 349}
{"bond": "C-O", "radicals_formed": "C[O] + [CH2]CCC(C)C", "enthalpy_of_homolysis_kj_per_mol": 360}
{"bond": "C-C", "radicals_formed": "[CH2]OC + [CH2]CC(C)C", "enthalpy_of_homolysis_kj_per_mol": 361}
{"bond": "C-C", "radicals_formed": "[CH2]COC + [CH2]C(C)C", "enthalpy_of_homolysis_kj_per_mol": 375}
{"bond": "C-C", "radicals_formed": "[CH2]CCOC + C[CH]C", "enthalpy_of_homolysis_kj_per_mol": 365}
{"bond": "C-C", "radicals_formed": "C[CH]CCCOC + [CH3]", "enthalpy_of_homolysis_kj_per_mol": 369}
{"bond": "C-H", "radicals_formed": "[CH2]OCCCC(C)C + [H]", "enthalpy_of_homolysis_kj_per_mol": 402}
{"bond": "C-H", "radicals_formed": "CO[CH]CCC(C)C + [H]", "enthalpy_of_homolysis_kj_per_mol": 398}
{"bond": "C-H", "radicals_formed": "COC[CH]CC(C)C + [H]", "enthalpy_of_homolysis_kj_per_mol": 416}
{"bond": "C-H", "radicals_formed": "COCC[CH]C(C)C + [H]", "enthalpy_of_homolysis_kj_per_mol": 416}
{"bond": "C-H", "radicals_formed": "COCCC[C](C)C + [H]", "enthalpy_of_homolysis_kj_per_mol": 405}
{"bond": "C-H", "radicals_formed": "[CH2]C(C)CCCOC + [H]", "enthalpy_of_homolysis_kj_per_mol": 425}

## COCCCC(N)=O

{"bond": "C-O", "radicals_formed": "[CH3] + NC(=O)CCC[O]", "enthalpy_of_homolysis_kj_per_mol": 349}
{"bond": "C-O", "radicals_formed": "C[O] + [CH2]CCC(N)=O", "enthalpy_of_homolysis_kj_per_mol": 365}
{"bond": "C-C", "radicals_formed": "[CH2]OC + [CH2]CC(N)=O", "enthalpy_of_homolysis_kj_per_mol": 368}
{"bond": "C-C", "radicals_formed": "[CH2]COC + [CH2]C(N)=O", "enthalpy_of_homolysis_kj_per_mol": 369}
{"bond": "C-C", "radicals_formed": "[CH2]CCOC + N[C]=O", "enthalpy_of_homolysis_kj_per_mol": 371}
{"bond": "C-N", "radicals_formed": "COCCC[C]=O + [NH2]", "enthalpy_of_homolysis_kj_per_mol": 414}
{"bond": "C-H", "radicals_formed": "[CH2]OCCCC(N)=O + [H]", "enthalpy_of_homolysis_kj_per_mol": 402}
{"bond": "C-H", "radicals_formed": "CO[CH]CCC(N)=O + [H]", "enthalpy_of_homolysis_kj_per_mol": 400}
{"bond": "C-H", "radicals_formed": "COC[CH]CC(N)=O + [H]", "enthalpy_of_homolysis_kj_per_mol": 415}
{"bond": "C-H", "radicals_formed": "COCC[CH]C(N)=O + [H]", "enthalpy_of_homolysis_kj_per_mol": 397}
{"bond": "N-H", "radicals_formed": "COCCCC([NH])=O + [H]", "enthalpy_of_homolysis_kj_per_mol": 471}